Calculated conformers of C=C[C@@H](OC(=O)CC1CC1)[C@@H]1CO1 (gas phase, atoms numbered as in the SMILES, hydrogens last, machine-learned potential, ±0.4 kJ/mol):

conformer: shape | relative energy (kJ/mol)
1: C1-C2-C3-O4 3°; C2-C3-O4-C5 -154°; C3-O4-C5-O6 3°; O4-C5-C7-C8 68°; C5-C7-C8-C9 146° | 0.0
2: C1-C2-C3-O4 2°; C2-C3-O4-C5 -154°; C3-O4-C5-O6 1°; O4-C5-C7-C8 -175°; C5-C7-C8-C9 157° | 0.5
3: C1-C2-C3-O4 4°; C2-C3-O4-C5 -149°; C3-O4-C5-O6 -1°; O4-C5-C7-C8 -91°; C5-C7-C8-C9 155° | 0.7
4: C1-C2-C3-O4 119°; C2-C3-O4-C5 -157°; C3-O4-C5-O6 2°; O4-C5-C7-C8 99°; C5-C7-C8-C9 -79° | 1.9
5: C1-C2-C3-O4 130°; C2-C3-O4-C5 -149°; C3-O4-C5-O6 -1°; O4-C5-C7-C8 170°; C5-C7-C8-C9 -158° | 2.6